Geometry (computed, isolated molecules, Å, at the energy minimum)

31
C9H16N2O3S
H -1.916 -2.395 -2.180
H -0.338 -2.484 -0.401
C -0.281 1.993 0.444
C 0.282 0.571 0.289
H 0.099 -0.244 2.837
C -2.820 -0.940 -0.806
H 2.331 -1.010 -3.136
H -1.557 -0.694 -2.510
N -2.120 0.086 -0.044
N 1.360 0.273 1.221
H 1.820 -0.140 3.198
H 2.334 2.173 1.252
C 1.006 0.318 2.638
O -0.798 2.352 1.468
H -2.640 0.448 0.743
C 2.528 1.121 1.000
H 3.335 0.765 1.637
C 0.820 -0.931 -1.347
C -0.838 -0.483 0.352
H 0.255 2.277 -1.319
H 1.670 -1.381 -0.839
C -1.710 -1.431 -1.722
H -0.861 -0.982 1.320
H -3.662 -0.512 -1.345
H 2.847 1.061 -0.036
H -3.188 -1.764 -0.180
O 0.789 0.465 -1.036
S 1.005 -1.181 -3.116
C -0.491 -1.478 -0.785
H 0.855 1.339 2.999
O -0.116 2.809 -0.599
SMILES: CN(C)[C@@]1(C(=O)O)O[C@H](S)[C@@H]2CCN[C@@H]21